**Calculated bond strengths (isolated molecules, 298.15 K, some bonds left out, from a machine-learned potential, ±0.5 kcal/mol)**

**NC(=O)NN(B(O)O)c1cccc(F)c1**

bond: radicals formed; bond dissociation enthalpy (kcal/mol)
N-N: [NH]C(N)=O + OB(O)[N]c1cccc(F)c1; 68.5
C-N: N[C]=O + [NH]N(B(O)O)c1cccc(F)c1; 75.7
N-H: NC(=O)[N]N(B(O)O)c1cccc(F)c1 + hydrogen atom ([H]); 91.3
C-N: NC(=O)N[N]B(O)O + Fc1c[c]ccc1; 91.4
B-N: NC(=O)N[N]c1cccc(F)c1 + O[B]O; 98.1
C-N: amino radical ([NH2]) + O=[C]NN(B(O)O)c1cccc(F)c1; 102.8
O-H: NC(=O)NN(B([O])O)c1cccc(F)c1 + hydrogen atom ([H]); 105.0
N-H: [NH]C(=O)NN(B(O)O)c1cccc(F)c1 + hydrogen atom ([H]); 112.8
C-H: NC(=O)NN(B(O)O)c1c[c]cc(F)c1 + hydrogen atom ([H]); 113.1
C-H: NC(=O)NN(B(O)O)c1[c]ccc(F)c1 + hydrogen atom ([H]); 113.3
C-H: NC(=O)NN(B(O)O)c1[c]c(F)ccc1 + hydrogen atom ([H]); 115.7
C-H: NC(=O)NN(B(O)O)c1cc[c]c(F)c1 + hydrogen atom ([H]); 116.2
C-F: NC(=O)NN(B(O)O)c1c[c]ccc1 + fluorine atom ([F]); 126.5
B-O: NC(=O)NN([B]O)c1cccc(F)c1 + hydroxyl radical ([OH]); 148.2

**NC(=O)NS(=O)(=O)c1ccno1**

N-S: [NH]C(N)=O + O=[S](=O)c1ccno1; 80.2
C-S: NC(=O)N[S](=O)=O + [c]1ccno1; 85.3
C-N: N[C]=O + [NH]S(=O)(=O)c1ccno1; 96.8
C-N: amino radical ([NH2]) + O=[C]NS(=O)(=O)c1ccno1; 103.0
N-H: NC(=O)[N]S(=O)(=O)c1ccno1 + hydrogen atom ([H]); 111.3
N-H: [NH]C(=O)NS(=O)(=O)c1ccno1 + hydrogen atom ([H]); 114.3
C-H: NC(=O)NS(=O)(=O)c1c[c]no1 + hydrogen atom ([H]); 117.8
C-H: NC(=O)NS(=O)(=O)c1[c]cno1 + hydrogen atom ([H]); 123.2

**NC(=O)Nc1ccns1**

C-N: N[C]=O + [NH]c1ccns1; 79.6
N-H: NC(=O)[N]c1ccns1 + hydrogen atom ([H]); 86.7
C-N: amino radical ([NH2]) + O=[C]Nc1ccns1; 99.2
N-H: [NH]C(=O)Nc1ccns1 + hydrogen atom ([H]); 107.0
C-N: [NH]C(N)=O + [c]1ccns1; 109.7
C-H: NC(=O)Nc1c[c]ns1 + hydrogen atom ([H]); 110.0
C-H: NC(=O)Nc1[c]cns1 + hydrogen atom ([H]); 116.6

**NC(=O)Nc1nc(Cl)nnc1O**

C-N: N[C]=O + [NH]c1nc(Cl)nnc1O; 90.4
O-H: NC(=O)Nc1nc(Cl)nnc1[O] + hydrogen atom ([H]); 92.6
C-Cl: NC(=O)Nc1n[c]nnc1O + chlorine atom ([Cl]); 94.2
N-H: NC(=O)[N]c1nc(Cl)nnc1O + hydrogen atom ([H]); 103.2
C-N: amino radical ([NH2]) + O=[C]Nc1nc(Cl)nnc1O; 105.3
C-N: [NH]C(N)=O + Oc1[c]nc(Cl)nn1; 112.5
C-O: NC(=O)Nc1[c]nnc(Cl)n1 + hydroxyl radical ([OH]); 115.3
N-H: [NH]C(=O)Nc1nc(Cl)nnc1O + hydrogen atom ([H]); 116.1

**NC(=O)Nc1nnno1**

C-N: N[C]=O + [NH]c1nnno1; 92.8
C-N: amino radical ([NH2]) + O=[C]Nc1nnno1; 105.4
N-H: NC(=O)[N]c1nnno1 + hydrogen atom ([H]); 109.0
N-H: [NH]C(=O)Nc1nnno1 + hydrogen atom ([H]); 116.5

**NC(=O)OB(O)N(N)c1cnns1**

N-N: NC(=O)OB(O)[N]c1cnns1 + amino radical ([NH2]); 62.3
N-H: [NH]N(B(O)OC(N)=O)c1cnns1 + hydrogen atom ([H]); 85.2
C-O: N[C]=O + NN(B([O])O)c1cnns1; 92.1
C-N: N[N]B(O)OC(N)=O + [c]1cnns1; 92.9
B-N: NC(=O)O[B]O + N[N]c1cnns1; 101.5
O-H: NC(=O)OB([O])N(N)c1cnns1 + hydrogen atom ([H]); 101.7
C-N: amino radical ([NH2]) + NN(B(O)O[C]=O)c1cnns1; 110.1
C-H: NC(=O)OB(O)N(N)c1[c]nns1 + hydrogen atom ([H]); 115.9
N-H: [NH]C(=O)OB(O)N(N)c1cnns1 + hydrogen atom ([H]); 116.5
B-O: NC([O])=O + NN([B]O)c1cnns1; 138.7
B-O: NC(=O)O[B]N(N)c1cnns1 + hydroxyl radical ([OH]); 154.4

**NC(=O)OB(O)c1nnsc1N=Cc1cccc(Cl)c1**

C-Cl: NC(=O)OB(O)c1nnsc1N=Cc1c[c]ccc1 + chlorine atom ([Cl]); 96.8
C-N: NC(=O)OB(O)c1[c]snn1 + [N]=Cc1cccc(Cl)c1; 97.1
C-H: NC(=O)OB(O)c1nnsc1N=[C]c1cccc(Cl)c1 + hydrogen atom ([H]); 101.1
C-O: N[C]=O + [O]B(O)c1nnsc1N=Cc1cccc(Cl)c1; 108.1
C-N: amino radical ([NH2]) + O=[C]OB(O)c1nnsc1N=Cc1cccc(Cl)c1; 109.9
C-C: [CH]=Nc1snnc1B(O)OC(N)=O + Clc1c[c]ccc1; 110.0
C-H: NC(=O)OB(O)c1nnsc1N=Cc1c[c]cc(Cl)c1 + hydrogen atom ([H]); 113.1
C-H: NC(=O)OB(O)c1nnsc1N=Cc1cc[c]c(Cl)c1 + hydrogen atom ([H]); 114.7
C-H: NC(=O)OB(O)c1nnsc1N=Cc1[c]ccc(Cl)c1 + hydrogen atom ([H]); 114.9
C-H: NC(=O)OB(O)c1nnsc1N=Cc1[c]c(Cl)ccc1 + hydrogen atom ([H]); 115.2
N-H: [NH]C(=O)OB(O)c1nnsc1N=Cc1cccc(Cl)c1 + hydrogen atom ([H]); 116.7
O-H: NC(=O)OB([O])c1nnsc1N=Cc1cccc(Cl)c1 + hydrogen atom ([H]); 118.8
C-B: NC(=O)O[B]O + Clc1cccc(C=Nc2[c]nns2)c1; 127.3
B-O: NC([O])=O + O[B]c1nnsc1N=Cc1cccc(Cl)c1; 141.2
B-O: NC(=O)O[B]c1nnsc1N=Cc1cccc(Cl)c1 + hydroxyl radical ([OH]); 155.0

**NC(=O)OC(=O)Sc1nnon1**

C-O: NC([O])=O + O=[C]Sc1nnon1; 84.4
C-S: NC(=O)OC(=O)[S] + [c]1nnon1; 91.0
C-N: amino radical ([NH2]) + O=[C]OC(=O)Sc1nnon1; 105.0
N-H: [NH]C(=O)OC(=O)Sc1nnon1 + hydrogen atom ([H]); 115.1